Heats of reaction (calculated, gas phase, 298.15 K, machine-learned potential, ±3 kJ/mol)

reaction: type; ΔH (kJ/mol); ΔG (kJ/mol)
CC(=O)NCOCC1CO1 + O = CC(=O)NCOCC(O)CO: opening of the epoxide with water; -102.9; -56.3
CC(=O)NCOCC1CO1 + C = CC + O=CNCOCC1CO1: exchange of groups with methane; 39.9; 36.9
CC(=O)NCOCC1CO1 + O = CC(=O)O + NCOCC1CO1: hydrolysis of the C(=O)-N bond; 17.2; 9.3
CC(=O)NCOCC1CO1 + ClCl = CC(=O)NCOC(Cl)C1CO1 + Cl: chlorination of a saturated carbon; -133.2; -130.2
CC(=O)NCOCC1CO1 + C = CC1CO1 + COCNC(C)=O: exchange of groups with methane; 22.0; 8.8
CC(=O)NCOCCC#N + O = CC(=O)O + N#CCCOCN: hydrolysis of the C(=O)-N bond; 24.5; 14.5
CC(=O)NCOCCC#N + C = CCC#N + COCNC(C)=O: exchange of groups with methane; 27.9; 15.1
CC(=O)NCOCCC#N + ClCl = CC(=O)NCOCC(Cl)C#N + Cl: chlorination of a saturated carbon; -87.8; -87.2
CC(=O)NCOCCC#N + ClCl = CC(=O)NCOC(Cl)CC#N + Cl: chlorination of a saturated carbon; -123.8; -121.4
CC(=O)NCOCCC#N + O = CC(=O)NCOCCC(N)=O: addition of water to the C≡N bond; -74.7; -28.4
CC(=O)NCOCCC#N + C = C#N + CCCOCNC(C)=O: exchange of groups with methane; 52.7; 50.1
CC(=O)NCOCCN + O = CC(=O)O + NCCOCN: hydrolysis of the C(=O)-N bond; 12.0; 3.1
CC(=O)NCOCCN + ClCl = NCCOCNC(=O)CCl + Cl: chlorination of a saturated carbon; -115.5; -112.8
CC(=O)NCOCCN + ClCl = CC(=O)NCOCC(N)Cl + Cl: chlorination of a saturated carbon; -148.4; -145.6
CC(=O)NCOCCN + C = CCOCNC(C)=O + CN: exchange of groups with methane; 17.1; 4.7
CC(=O)NCOCCO = CC(=O)NCOCC=O + [H][H]: loss of hydrogen from the alcohol; 79.0; 46.1
CC(=O)NCOCCO = C=COCNC(C)=O + O: loss of water; 29.3; -14.7
CC(=O)NCOCCO + ClCl = O=C(CCl)NCOCCO + Cl: chlorination of a saturated carbon; -105.9; -97.4
CC(=O)NCOCCO + C = CC + O=CNCOCCO: exchange of groups with methane; 38.2; 37.3
CC(=O)NCOCCO + O = CC(=O)O + NCOCCO: hydrolysis of the C(=O)-N bond; 17.2; 14.6
CC(=O)NCOCCO + ClCl = CC(=O)NC(Cl)OCCO + Cl: chlorination of a saturated carbon; -131.8; -126.5
CC(=O)NCOCCc1ccccc1 + O[N+](=O)[O-] = CC(=O)NCOCCc1ccccc1[N+](=O)[O-] + O: nitration of the aromatic ring with nitric acid; -108.3; -98.6
CC(=O)NCOCCc1ccccc1 + ClCl = CC(=O)NCOC(Cl)Cc1ccccc1 + Cl: chlorination of a saturated carbon; -137.9; -134.8
CC(=O)NCOCCc1ccccc1 + C = CC + O=CNCOCCc1ccccc1: exchange of groups with methane; 38.2; 37.2
CC(=O)NCOCCc1ccccc1 + O = CC(=O)O + NCOCCc1ccccc1: hydrolysis of the C(=O)-N bond; 23.2; 12.1
CC(=O)NCOCCc1ccccc1 + O[N+](=O)[O-] = CC(=O)NCOCCc1cccc([N+](=O)[O-])c1 + O: nitration of the aromatic ring with nitric acid; -130.6; -120.5
CC(=O)NCOCCc1ccccc1 + ClCl = CC(=O)NCOCCc1ccccc1Cl + Cl: chlorination of the aromatic ring; -126.4; -121.1
CC(=O)NCOCCc1ccccc1 + ClCl = CC(=O)NCOCCc1ccc(Cl)cc1 + Cl: chlorination of the aromatic ring; -124.7; -120.1
CC(=O)NCOCCc1ccccc1 + ClCl = O=C(CCl)NCOCCc1ccccc1 + Cl: chlorination of a saturated carbon; -97.7; -95.8
CC(=O)NCOCF + C = CC + O=CNCOCF: exchange of groups with methane; 43.3; 42.7
CC(=O)NCOCF + ClCl = O=C(CCl)NCOCF + Cl: chlorination of a saturated carbon; -112.4; -105.5
CC(=O)NCOCF + ClCl = CC(=O)NCOC(F)Cl + Cl: chlorination of a saturated carbon; -126.3; -122.5
CC(=O)NCOCF + O = CC(=O)O + NCOCF: hydrolysis of the C(=O)-N bond; 11.0; 7.0
CC(=O)NCOCN + C = CC + NCOCNC=O: exchange of groups with methane; 40.9; 37.5
CC(=O)NCOCN + ClCl = CC(=O)NCOC(N)Cl + Cl: chlorination of a saturated carbon; -131.6; -131.2
CC(=O)NCOCN + ClCl = CC(=O)NC(Cl)OCN + Cl: chlorination of a saturated carbon; -120.4; -121.6
CC(=O)NCOCN + O = CC(=O)O + NCOCN: hydrolysis of the C(=O)-N bond; 20.7; 14.8
CC(=O)NCOCN(C)C + O = CC(=O)O + CN(C)COCN: hydrolysis of the C(=O)-N bond; 15.7; 10.6
CC(=O)NCOCN(C)C + ClCl = CN(C)COCNC(=O)CCl + Cl: chlorination of a saturated carbon; -114.7; -109.0
CC(=O)NCOCN(C)C + C = CC + CN(C)COCNC=O: exchange of groups with methane; 37.5; 36.6
CC(=O)NCOCN(C)C + ClCl = CC(=O)NCOC(Cl)N(C)C + Cl: chlorination of a saturated carbon; -143.0; -140.0
CC(=O)NCOCc1ccccc1 + O[N+](=O)[O-] = CC(=O)NCOCc1cccc([N+](=O)[O-])c1 + O: nitration of the aromatic ring with nitric acid; -129.2; -122.4
CC(=O)NCOCc1ccccc1 + ClCl = CC(=O)NC(Cl)OCc1ccccc1 + Cl: chlorination of a saturated carbon; -128.8; -129.6
CC(=O)NCOCc1ccccc1 + ClCl = CC(=O)NCOCc1cccc(Cl)c1 + Cl: chlorination of the aromatic ring; -119.4; -119.1
CC(=O)NCOCc1ccccc1 + O[N+](=O)[O-] = CC(=O)NCOCc1ccccc1[N+](=O)[O-] + O: nitration of the aromatic ring with nitric acid; -117.5; -112.3
CC(=O)NCOCc1ccccc1 + ClCl = CC(=O)NCOCc1ccccc1Cl + Cl: chlorination of the aromatic ring; -119.1; -118.3
CC(=O)NCOCc1ccccc1 + C = CC + O=CNCOCc1ccccc1: exchange of groups with methane; 43.2; 39.2
CC(=O)NCOCc1ccccc1 + ClCl = CC(=O)NCOC(Cl)c1ccccc1 + Cl: chlorination of a saturated carbon; -128.7; -129.4
CC(=O)NCOCc1ccccc1 + O = CC(=O)O + NCOCc1ccccc1: hydrolysis of the C(=O)-N bond; 23.4; 12.3